Computed enthalpies of isomers (isolated molecules, 298.15 K)

**C11H6ClF3N6OS (±1.4 kJ/mol)**

| isomer | enthalpy above the lowest of these (kJ/mol) |
| --- | --- |
| O[C@H](n1nccc1/N=C\c1c(Cl)ncc2nsnc12)C(F)(F)F | 25 |
| O[C@H](n1nccc1/N=C/c1c(Cl)ncc2nsnc12)C(F)(F)F | 0 |

**C12H21NO (±1 kJ/mol)**

| isomer | enthalpy above the lowest of these (kJ/mol) |
| --- | --- |
| CN[C@]12C[C@H](C=O)CC[C@@H]1CC[C@@H]2C | 16 |
| CN[C@]12C[C@H](C=O)CC[C@@H]1CC[C@H]2C | 8 |
| CN[C@]12C[C@@H](C=O)CC[C@H]1CC[C@@H]2C | 1 |
| CN[C@]12C[C@@H](C=O)CC[C@H]1CC[C@H]2C | 0 |

**C6H9NO4 (±0.9 kJ/mol)**

| isomer | enthalpy above the lowest of these (kJ/mol) |
| --- | --- |
| NC(=O)C[C@H](C(=O)O)[C@@H]1CO1 | 2 |
| NC(=O)C[C@H](C(=O)O)[C@H]1CO1 | 0 |

**C12H17F3N4OS (±4 kJ/mol)**

| isomer | enthalpy above the lowest of these (kJ/mol) |
| --- | --- |
| C=C[C@H](c1nnns1)[C@H]1C[C@H](N(C)C)C[C@H]1OC(F)(F)F | 154 |
| O[C@H](NC[C@@H]1CCCCCS1)c1cnnc(C(F)(F)F)n1 | 87 |
| CSc1c(NC[C@H]2CCCCN2)cnnc1OC(F)(F)F | 47 |
| CO[C@H]1C[C@@H](N(C)C(F)F)N[C@]1(F)Sc1cccc(N)n1 | 0 |

**C8H15NO (±1.9 kJ/mol)**

| isomer | enthalpy above the lowest of these (kJ/mol) |
| --- | --- |
| C=C[C@H](CN)O/C=C\CC | 200 |
| C=C[C@H](CO)C[C@@H](N)C=C | 182 |
| CC(C)(C)/C=C/C(=O)CN | 86 |
| CC(=O)[C@H]1CCCCNC1 | 74 |
| CC[C@H]1CN[C@@H](C(C)=O)C1 | 56 |
| CC[C@](O)(C#N)C(C)(C)C | 50 |
| CC(C)(C)[C@H]1C[C@@H]1C(N)=O | 33 |
| CC[C@H]1CCN(C(C)=O)C1 | 0 |

**C7H12O4S (±0.9 kJ/mol)**

| isomer | enthalpy above the lowest of these (kJ/mol) |
| --- | --- |
| CS(=O)(=O)[C@H]1C[C@@H]2COC[C@H]2O1 | 73 |
| CS(=O)(=O)[C@H]1C[C@H]2COC[C@@H]2O1 | 70 |
| CS(=O)(=O)[C@H]1C[C@H]2COC[C@H]2O1 | 16 |
| CS(=O)(=O)[C@H]1C[C@@H]2COC[C@@H]2O1 | 0 |

**C14H22F2N4O2Si (±1.4 kJ/mol)**

| isomer | enthalpy above the lowest of these (kJ/mol) |
| --- | --- |
| C[Si](C)(C)c1nncc(C(=O)C[C@H]2C[C@@H](O)N[C@H](C(F)F)C2)n1 | 15 |
| C[Si](C)(C)c1nncc(C(=O)C[C@@H]2C[C@H](C(F)F)N[C@H](O)C2)n1 | 2 |
| C[Si](C)(C)c1nncc(C(=O)C[C@H]2C[C@H](C(F)F)N[C@H](O)C2)n1 | 1 |
| C[Si](C)(C)c1nncc(C(=O)C[C@H]2C[C@H](O)N[C@@H](C(F)F)C2)n1 | 0 |

**C13H16ClN3O2S (±4 kJ/mol)**

| isomer | enthalpy above the lowest of these (kJ/mol) |
| --- | --- |
| C=C[C@H](Cl)[C@@H]1SCC[C@H]1C(=O)Nc1cccn1/C=N/O | 39 |
| CN(C)[C@H]1CCc2oc(O[C@H](Cl)c3ncns3)cc2C1 | 0 |